Computed bond strengths (isolated molecules, 298.15 K, ±0.5 kcal/mol)

**CC(O)(C#N)Cc1ccccc1**

bond: radicals formed, bond dissociation enthalpy (kcal/mol)
C-C: C[C](O)C#N + [CH2]c1ccccc1 (benzyl radical), 67.0
C-C: [CH3] (methyl radical) + N#C[C](O)Cc1ccccc1, 80.5
C-O: C[C](C#N)Cc1ccccc1 + [OH] (hydroxyl radical), 86.9
C-H: CC(O)(C#N)[CH]c1ccccc1 + [H] (hydrogen atom), 92.8
C-H: [CH2]C(O)(C#N)Cc1ccccc1 + [H] (hydrogen atom), 104.4
C-C: [CH2]C(C)(O)C#N + [c]1ccccc1 (phenyl radical), 106.3
O-H: CC([O])(C#N)Cc1ccccc1 + [H] (hydrogen atom), 109.0
C-H: CC(O)(C#N)Cc1[c]cccc1 + [H] (hydrogen atom), 112.7
C-H: CC(O)(C#N)Cc1c[c]ccc1 + [H] (hydrogen atom), 113.0
C-H: CC(O)(C#N)Cc1cc[c]cc1 + [H] (hydrogen atom), 113.1
C-C: C[C](O)Cc1ccccc1 + [C]#N, 113.7

**C=Cc1cc(CC)ccn1**

C-C: [CH2]c1ccnc(C=C)c1 + [CH3] (methyl radical), 78.6
C-H: C=Cc1cc([CH]C)ccn1 + [H] (hydrogen atom), 88.7
C-H: [CH2]Cc1ccnc(C=C)c1 + [H] (hydrogen atom), 101.9
C-C: C=Cc1c[c]ccn1 + [CH2]C (ethyl radical), 102.3
C-H: C=[C]c1cc(CC)ccn1 + [H] (hydrogen atom), 106.3
C-H: C=Cc1cc(CC)c[c]n1 + [H] (hydrogen atom), 106.7
C-H: [CH]=Cc1cc(CC)ccn1 + [H] (hydrogen atom), 111.3
C-C: [CH]=C (vinyl radical) + CCc1c[c]ncc1, 112.4
C-H: C=Cc1[c]c(CC)ccn1 + [H] (hydrogen atom), 112.7
C-H: C=Cc1cc(CC)[c]cn1 + [H] (hydrogen atom), 113.6

**COC(=O)CNC(=O)OCC(N)=O**

C-H: COC(=O)[CH]NC(=O)OCC(N)=O + [H] (hydrogen atom), 86.4
C-O: COC(=O)CNC([O])=O + [CH2]C(N)=O, 87.0
C-C: [CH2]OC(=O)NCC(=O)OC + N[C]=O, 87.4
C-C: CO[C]=O + [CH2]NC(=O)OCC(N)=O, 88.8
C-O: [CH3] (methyl radical) + NC(=O)COC(=O)NCC([O])=O, 90.8
C-N: [CH2]C(=O)OC + [NH]C(=O)OCC(N)=O, 94.1
C-H: COC(=O)CNC(=O)O[CH]C(N)=O + [H] (hydrogen atom), 95.7
C-O: COC(=O)CN[C]=O + NC(=O)C[O], 99.3
C-H: [CH2]OC(=O)CNC(=O)OCC(N)=O + [H] (hydrogen atom), 100.4
C-N: COC(=O)CNC(=O)OC[C]=O + [NH2] (amino radical), 101.5
C-O: C[O] (methoxy radical) + NC(=O)COC(=O)NC[C]=O, 102.6
C-N: COC(=O)C[NH] + NC(=O)CO[C]=O, 104.0
N-H: COC(=O)C[N]C(=O)OCC(N)=O + [H] (hydrogen atom), 108.6
N-H: COC(=O)CNC(=O)OCC([NH])=O + [H] (hydrogen atom), 114.7

**Cc1nccc(F)n1**

C-H: [CH2]c1nccc(F)n1 + [H] (hydrogen atom), 92.5
C-C: [CH3] (methyl radical) + Fc1ccn[c]n1, 103.8
C-H: Cc1n[c]cc(F)n1 + [H] (hydrogen atom), 107.7
C-H: Cc1nc[c]c(F)n1 + [H] (hydrogen atom), 116.6
C-F: Cc1n[c]ccn1 + [F] (fluorine atom), 125.9

**O=C1C(F)CCC1C(F)(F)F**

C-H: O=C1[C](F)CCC1C(F)(F)F + [H] (hydrogen atom), 87.7
C-C: O=C1[CH]CCC1F + F[C](F)F, 87.8
C-H: O=C1[C](C(F)(F)F)CCC1F + [H] (hydrogen atom), 94.0
C-H: O=C1C(F)C[CH]C1C(F)(F)F + [H] (hydrogen atom), 99.6
C-H: O=C1C(F)[CH]CC1C(F)(F)F + [H] (hydrogen atom), 100.0
C-F: O=C1[CH]CCC1C(F)(F)F + [F] (fluorine atom), 100.0
C-F: O=C1C(F)CCC1[C](F)F + [F] (fluorine atom), 126.8

**COC(=O)CC(=O)OC(C)CS(C)=O**

C-S: COC(=O)CC(=O)OC(C)C[S]=O + [CH3] (methyl radical), 54.3
C-S: [CH2]C(C)OC(=O)CC(=O)OC + C[S]=O, 55.2
C-C: [CH2]C(=O)OC + CC(CS(C)=O)O[C]=O, 88.1
C-C: CO[C]=O + [CH2]C(=O)OC(C)CS(C)=O, 88.2
C-O: [CH3] (methyl radical) + CC(CS(C)=O)OC(=O)CC([O])=O, 89.1
C-C: C[CH]OC(=O)CC(=O)OC + [CH2]S(C)=O, 89.5
C-C: COC(=O)CC(=O)O[CH]CS(C)=O + [CH3] (methyl radical), 89.6
C-O: COC(=O)CC([O])=O + C[CH]CS(C)=O, 90.2
C-H: COC(=O)[CH]C(=O)OC(C)CS(C)=O + [H] (hydrogen atom), 97.6
C-H: COC(=O)CC(=O)O[C](C)CS(C)=O + [H] (hydrogen atom), 98.0
C-H: COC(=O)CC(=O)OC(C)[CH]S(C)=O + [H] (hydrogen atom), 99.5
C-H: [CH2]OC(=O)CC(=O)OC(C)CS(C)=O + [H] (hydrogen atom), 100.0
C-O: C[O] (methoxy radical) + CC(CS(C)=O)OC(=O)C[C]=O, 100.9
C-H: [CH2]S(=O)CC(C)OC(=O)CC(=O)OC + [H] (hydrogen atom), 101.5
C-O: COC(=O)C[C]=O + CC([O])CS(C)=O, 101.6
C-H: [CH2]C(CS(C)=O)OC(=O)CC(=O)OC + [H] (hydrogen atom), 103.2

**O=C1CC(Br)CCN1C(F)(F)F**

C-Br: O=C1C[CH]CCN1C(F)(F)F + [Br] (bromine atom), 70.4
C-H: O=C1[CH]C(Br)CCN1C(F)(F)F + [H] (hydrogen atom), 92.3
C-H: O=C1CC(Br)C[CH]N1C(F)(F)F + [H] (hydrogen atom), 94.3
C-H: O=C1CC(Br)[CH]CN1C(F)(F)F + [H] (hydrogen atom), 97.6
C-H: O=C1C[C](Br)CCN1C(F)(F)F + [H] (hydrogen atom), 97.9
C-N: O=C1CC(Br)CC[N]1 + F[C](F)F, 99.0
C-F: O=C1CC(Br)CCN1[C](F)F + [F] (fluorine atom), 124.4

**CS(=O)(=O)C1(COC2CCCC2)CCC1**

C-S: [CH3] (methyl radical) + O=[S](=O)C1(COC2CCCC2)CCC1, 70.1
C-S: C[S](=O)=O + C1C[C](COC2CCCC2)C1, 75.0
C-O: [CH2]C1(S(C)(=O)=O)CCC1 + [O]C1CCCC1, 84.7
C-O: CS(=O)(=O)C1(C[O])CCC1 + [CH]1CCCC1, 84.9
C-C: CS(=O)(=O)[C]1CCC1 + [CH2]OC1CCCC1, 89.5
C-H: CS(=O)(=O)C1([CH]OC2CCCC2)CCC1 + [H] (hydrogen atom), 92.8
C-H: CS(=O)(=O)C1(CO[C]2CCCC2)CCC1 + [H] (hydrogen atom), 94.8
C-H: CS(=O)(=O)C1(COC2C[CH]CC2)CCC1 + [H] (hydrogen atom), 96.1
C-H: CS(=O)(=O)C1(COC2[CH]CCC2)CCC1 + [H] (hydrogen atom), 98.5
C-H: CS(=O)(=O)C1(COC2CCCC2)C[CH]C1 + [H] (hydrogen atom), 99.1
C-H: CS(=O)(=O)C1(COC2CCCC2)[CH]CC1 + [H] (hydrogen atom), 99.3
C-H: [CH2]S(=O)(=O)C1(COC2CCCC2)CCC1 + [H] (hydrogen atom), 104.0